Computed isomers (gas phase, 298.15 K)

**C4H7F3N2 (±0.19 kcal/mol)**

isomer: enthalpy above the lowest of these (kcal/mol)
- NC[N@]1C[C@@H]1C(F)(F)F: 3.6
- NC[N@]1C[C@H]1C(F)(F)F: 0.0

**C10H14N2S (±0.6 kcal/mol)**

- CN(/C=C/S)Cc1ccc(N)cc1: 14.6
- CN(C)CC(=S)c1ccc(N)cc1: 13.8
- CC(C)[C@](N)(C#N)Cc1cccs1: 2.3
- CN(C)C(=S)Cc1ccc(N)cc1: 0.0

**C11H19NOSSi (±0.7 kcal/mol)**

- CO/C(C[Si](C)(C)C)=N/Cc1cccs1: 11.0
- CC(C)(C)c1snc([Si](C)(C)C)c1C=O: 0.4
- CN(C[Si](C)(C)C)C(=O)Cc1cccs1: 0.0

**C7H9NO (±0.19 kcal/mol)**

- C=CCCO/C=C\C#N: 1.2
- C=CCCO/C=C/C#N: 0.0

**C15H20O (±0.3 kcal/mol)**

- CC(C)[C@H]1C=CCC[C@H]1Oc1ccccc1: 0.7
- CC(C)[C@H]1C=CCC[C@@H]1Oc1ccccc1: 0.0

**C6H9ClO2S (±0.2 kcal/mol)**

- C=CO[C@H](/C=C\Cl)[S@@](C)=O: 0.8
- C=CO[C@H](/C=C/Cl)[S@](C)=O: 0.2
- C=CO[C@H](/C=C/Cl)[S@@](C)=O: 0.2
- C=CO[C@H](/C=C\Cl)[S@](C)=O: 0.0

**C2H6N2O (±0.15 kcal/mol)**

- C/N=N\CO: 10.6
- C/N=N/CO: 0.0

**C12H13NOS (±0.2 kcal/mol)**

- C=C[C@H](S/C=C\C(N)=O)c1ccccc1: 0.6
- C=C[C@H](S/C=C/C(N)=O)c1ccccc1: 0.0